# Conformers, calculated (isolated molecules, atoms numbered as in the SMILES, hydrogens last, machine-learned potential, ±0.004 eV)

## CC(C)c1ccc(/C=N/[C@@H]2CN[C@H](C)C2)nc1

conformer: shape | energy above the lowest (eV)
- 1: C1-C2-C4-C5 61°; C6-C7-C8-N9 -1°; C8-N9-C10-C11 -130° | 0.000
- 2: C1-C2-C4-C5 64°; C6-C7-C8-N9 2°; C8-N9-C10-C11 -128° | 0.001
- 3: C1-C2-C4-C5 159°; C6-C7-C8-N9 1°; C8-N9-C10-C11 -128° | 0.028
- 4: C1-C2-C4-C5 111°; C6-C7-C8-N9 0°; C8-N9-C10-C11 -125° | 0.087
- 5: C1-C2-C4-C5 128°; C6-C7-C8-N9 2°; C8-N9-C10-C11 -119° | 0.090

## CC(C)c1ccc(/C=N\[C@@H]2CN[C@@H](C)C2)nc1

- 1: C1-C2-C4-C5 61°; C6-C7-C8-N9 -37°; C8-N9-C10-C11 -146° | 0.000
- 2: C1-C2-C4-C5 -61°; C6-C7-C8-N9 172°; C8-N9-C10-C11 -163° | 0.006
- 3: C1-C2-C4-C5 -123°; C6-C7-C8-N9 163°; C8-N9-C10-C11 -158° | 0.018
- 4: C1-C2-C4-C5 118°; C6-C7-C8-N9 -170°; C8-N9-C10-C11 -84° | 0.018
- 5: C1-C2-C4-C5 -65°; C6-C7-C8-N9 163°; C8-N9-C10-C11 -153° | 0.027

## CC(C)c1ccc(/C=N\[C@@H]2CN[C@H](C)C2)nc1

- 1: C1-C2-C4-C5 -62°; C6-C7-C8-N9 160°; C8-N9-C10-C11 -155° | 0.000
- 2: C1-C2-C4-C5 122°; C6-C7-C8-N9 -39°; C8-N9-C10-C11 -145° | 0.012
- 3: C1-C2-C4-C5 115°; C6-C7-C8-N9 40°; C8-N9-C10-C11 -110° | 0.057
- 4: C1-C2-C4-C5 61°; C6-C7-C8-N9 158°; C8-N9-C10-C11 -149° | 0.064
- 5: C1-C2-C4-C5 60°; C6-C7-C8-N9 161°; C8-N9-C10-C11 -151° | 0.064

## C#Cc1nnnc2c1C[C@@H]([C@H](C(F)F)[C@H](O)C#C)O2

- 1: C9-C10-C11-C12 -148°; C10-C11-C12-F13 58°; C10-C11-C15-O16 75°; C11-C15-O16-H27 -69° | 0.000
- 2: C9-C10-C11-C12 -152°; C10-C11-C12-F13 60°; C10-C11-C15-O16 -56°; C11-C15-O16-H27 178° | 0.032
- 3: C9-C10-C11-C12 -60°; C10-C11-C12-F13 81°; C10-C11-C15-O16 -173°; C11-C15-O16-H27 -176° | 0.037
- 4: C9-C10-C11-C12 56°; C10-C11-C12-F13 -79°; C10-C11-C15-O16 53°; C11-C15-O16-H27 70° | 0.088

## CC(C)(C)C(=O)C(=O)CO

- 1: C1-C2-C5-O6 0°; C2-C5-C7-O8 0°; C5-C7-C9-O10 180°; C7-C9-O10-H22 0°; hydrogen bond O10-H···O8 2.05 Å | 0.000
- 2: C1-C2-C5-O6 -136°; C2-C5-C7-O8 33°; C5-C7-C9-O10 38°; C7-C9-O10-H22 -69°; hydrogen bond O10-H···O6 2.17 Å | 0.078

## CSCC(C)(C)C1CC1

- 1: C1-S2-C3-C4 -95°; S2-C3-C4-C5 -180°; C3-C4-C7-C8 78° | 0.000
- 2: C1-S2-C3-C4 96°; S2-C3-C4-C5 -59°; C3-C4-C7-C8 -82° | 0.012
- 3: C1-S2-C3-C4 -97°; S2-C3-C4-C5 -62°; C3-C4-C7-C8 -85° | 0.013
- 4: C1-S2-C3-C4 -97°; S2-C3-C4-C5 59°; C3-C4-C7-C8 -78° | 0.013
- 5: C1-S2-C3-C4 180°; S2-C3-C4-C5 -61°; C3-C4-C7-C8 157° | 0.019